Computed bond dissociation enthalpy by substituent (gas phase, 298.15 K, ±0.5 kcal/mol)

substituent: molecule; product; bond dissociation enthalpy (kcal/mol)
- dihydroxyboryl: N=C(C[SiH3])OCB(O)O; N=C([O])C[SiH3] + [CH2]B(O)O; 75.5
- chloro: N=C(C[SiH3])OCCl; N=C([O])C[SiH3] + [CH2]Cl; 75.6
- H: COC(=N)C[SiH3]; [CH3] + N=C([O])C[SiH3]; 77.5
- 2-oxopropyl: CC(=O)CCOC(=N)C[SiH3]; [CH2]CC(C)=O + N=C([O])C[SiH3]; 79.1
- cyanomethyl: N#CCCOC(=N)C[SiH3]; [CH2]CC#N + N=C([O])C[SiH3]; 80.5
- hydroxy: N=C(C[SiH3])OCO; N=C([O])C[SiH3] + [CH2]O; 84.5

- H: COOc1cccc(C)c1; COOc1[c]ccc(C)c1 + [H]; 114.5
- cyclopropyl: COOc1cccc(CC2CC2)c1; COOc1[c]ccc(CC2CC2)c1 + [H]; 114.6
- acetoxy: COOc1cccc(COC(C)=O)c1; COOc1[c]ccc(COC(C)=O)c1 + [H]; 114.9
- bromo: COOc1cccc(CBr)c1; COOc1[c]ccc(CBr)c1 + [H]; 114.9
- methoxy: COCc1cccc(OOC)c1; COCc1cc[c]c(OOC)c1 + [H]; 114.9
- benzyl: COOc1cccc(CCc2ccccc2)c1; COOc1[c]ccc(CCc2ccccc2)c1 + [H]; 114.9
- methoxycarbonyl: COOc1cccc(CC(=O)OC)c1; COOc1[c]ccc(CC(=O)OC)c1 + [H]; 115.0
- cyano: COOc1cccc(CC#N)c1; COOc1[c]ccc(CC#N)c1 + [H]; 115.2

- formyl: C=C(C)CCC=O; [CH2]C(=C)C + [CH2]C=O; 69.7
- dimethylphosphino: C=C(C)CCP(C)C; [CH2]C(=C)C + [CH2]P(C)C; 70.8
- carboxy: C=C(C)CCC(=O)O; [CH2]C(=C)C + [CH2]C(=O)O; 73.0
- hydroxy: C=C(C)CCO; [CH2]C(=C)C + [CH2]O; 74.4
- ethyl: C=C(C)CCCC; [CH2]C(=C)C + [CH2]CC; 75.8
- chloromethyl: C=C(C)CCCCl; [CH2]C(=C)C + [CH2]CCl; 76.4
- H: C=C(C)CC; [CH2]C(=C)C + [CH3]; 76.5